## Bond lengths and angles (calculated, gas phase, atoms numbered as in the SMILES, hydrogens last)

### CC(=O)Nc1ccoc1S(=O)(=O)Cc1nnno1

{"bond": "C1-C2", "length_angstrom": 1.505}
{"bond": "C2=O3", "length_angstrom": 1.211}
{"bond": "C2-N4", "length_angstrom": 1.381}
{"bond": "N4-C5", "length_angstrom": 1.378}
{"bond": "C5:C6", "length_angstrom": 1.429}
{"bond": "C6:C7", "length_angstrom": 1.358}
{"bond": "C7:O8", "length_angstrom": 1.350}
{"bond": "O8:C9", "length_angstrom": 1.365}
{"bond": "C9-S10", "length_angstrom": 1.714}
{"bond": "S10=O11", "length_angstrom": 1.436}
{"bond": "S10=O12", "length_angstrom": 1.423}
{"bond": "S10-C13", "length_angstrom": 1.802}
{"bond": "C13-C14", "length_angstrom": 1.478}
{"bond": "C14:N15", "length_angstrom": 1.298}
{"bond": "N15:N16", "length_angstrom": 1.377}
{"bond": "N16:N17", "length_angstrom": 1.248}
{"bond": "N17:O18", "length_angstrom": 1.425}
{"bond": "C9:C5", "length_angstrom": 1.375}
{"bond": "O18:C14", "length_angstrom": 1.324}
{"bond": "C1-H19", "length_angstrom": 1.090}
{"bond": "C1-H20", "length_angstrom": 1.084}
{"bond": "C1-H21", "length_angstrom": 1.088}
{"bond": "N4-H22", "length_angstrom": 1.009}
{"bond": "C6-H23", "length_angstrom": 1.072}
{"bond": "C7-H24", "length_angstrom": 1.074}
{"bond": "C13-H25", "length_angstrom": 1.089}
{"bond": "C13-H26", "length_angstrom": 1.087}

{"angle": "C1-C2-O3", "value_degrees": 123.8}
{"angle": "C1-C2-N4", "value_degrees": 113.5}
{"angle": "O3-C2-N4", "value_degrees": 122.7}
{"angle": "C2-N4-C5", "value_degrees": 125.1}
{"angle": "N4-C5-C6", "value_degrees": 129.1}
{"angle": "N4-C5-C9", "value_degrees": 125.3}
{"angle": "C6-C5-C9", "value_degrees": 105.6}
{"angle": "C5-C6-C7", "value_degrees": 105.6}
{"angle": "C6-C7-O8", "value_degrees": 112.2}
{"angle": "C7-O8-C9", "value_degrees": 105.7}
{"angle": "O8-C9-S10", "value_degrees": 119.2}
{"angle": "O8-C9-C5", "value_degrees": 110.8}
{"angle": "S10-C9-C5", "value_degrees": 129.3}
{"angle": "C9-S10-O11", "value_degrees": 105.5}

### CC(=O)Nc1ccsn1

{"bond": "C1-C2", "length_angstrom": 1.508}
{"bond": "C2=O3", "length_angstrom": 1.214}
{"bond": "C2-N4", "length_angstrom": 1.372}
{"bond": "N4-C5", "length_angstrom": 1.392}
{"bond": "C5:C6", "length_angstrom": 1.422}
{"bond": "C6:C7", "length_angstrom": 1.367}
{"bond": "C7:S8", "length_angstrom": 1.697}
{"bond": "S8:N9", "length_angstrom": 1.643}
{"bond": "N9:C5", "length_angstrom": 1.318}
{"bond": "C1-H10", "length_angstrom": 1.088}
{"bond": "C1-H11", "length_angstrom": 1.089}
{"bond": "C1-H12", "length_angstrom": 1.086}
{"bond": "N4-H13", "length_angstrom": 1.005}
{"bond": "C6-H14", "length_angstrom": 1.075}
{"bond": "C7-H15", "length_angstrom": 1.077}

{"angle": "C1-C2-O3", "value_degrees": 122.4}
{"angle": "C1-C2-N4", "value_degrees": 114.3}
{"angle": "O3-C2-N4", "value_degrees": 123.3}
{"angle": "C2-N4-C5", "value_degrees": 126.9}
{"angle": "N4-C5-C6", "value_degrees": 126.6}
{"angle": "N4-C5-N9", "value_degrees": 116.4}
{"angle": "C6-C5-N9", "value_degrees": 117.0}
{"angle": "C5-C6-C7", "value_degrees": 109.0}
{"angle": "C6-C7-S8", "value_degrees": 109.8}
{"angle": "C7-S8-N9", "value_degrees": 95.3}
{"angle": "S8-N9-C5", "value_degrees": 109.0}

### CC(=O)Nc1cn(C(=O)O)cn1

{"bond": "C1-C2", "length_angstrom": 1.507}
{"bond": "C2=O3", "length_angstrom": 1.216}
{"bond": "C2-N4", "length_angstrom": 1.366}
{"bond": "N4-C5", "length_angstrom": 1.387}
{"bond": "C5:C6", "length_angstrom": 1.361}
{"bond": "C6:N7", "length_angstrom": 1.397}
{"bond": "N7-C8", "length_angstrom": 1.389}
{"bond": "C8=O9", "length_angstrom": 1.199}
{"bond": "C8-O10", "length_angstrom": 1.337}
{"bond": "N7:C11", "length_angstrom": 1.371}
{"bond": "C11:N12", "length_angstrom": 1.301}
{"bond": "N12:C5", "length_angstrom": 1.382}
{"bond": "C1-H13", "length_angstrom": 1.088}
{"bond": "C1-H14", "length_angstrom": 1.089}
{"bond": "C1-H15", "length_angstrom": 1.086}
{"bond": "N4-H16", "length_angstrom": 1.004}
{"bond": "C6-H17", "length_angstrom": 1.070}
{"bond": "O10-H18", "length_angstrom": 0.964}
{"bond": "C11-H19", "length_angstrom": 1.075}

{"angle": "C1-C2-O3", "value_degrees": 122.8}
{"angle": "C1-C2-N4", "value_degrees": 115.3}
{"angle": "O3-C2-N4", "value_degrees": 122.0}
{"angle": "C2-N4-C5", "value_degrees": 124.2}
{"angle": "N4-C5-C6", "value_degrees": 130.5}
{"angle": "N4-C5-N12", "value_degrees": 117.5}
{"angle": "C6-C5-N12", "value_degrees": 112.0}
{"angle": "C5-C6-N7", "value_degrees": 103.8}
{"angle": "C6-N7-C8", "value_degrees": 128.8}
{"angle": "C6-N7-C11", "value_degrees": 107.4}
{"angle": "C8-N7-C11", "value_degrees": 123.8}
{"angle": "N7-C8-O9", "value_degrees": 123.9}
{"angle": "N7-C8-O10", "value_degrees": 110.7}
{"angle": "O9-C8-O10", "value_degrees": 125.4}

### CC(=O)Nc1cn(C(=O)O[C@H]2C[C@H](Cl)[C@H]3CSN[C@H]32)cn1

{"bond": "C1-C2", "length_angstrom": 1.508}
{"bond": "C2=O3", "length_angstrom": 1.216}
{"bond": "C2-N4", "length_angstrom": 1.365}
{"bond": "N4-C5", "length_angstrom": 1.388}
{"bond": "C5:C6", "length_angstrom": 1.362}
{"bond": "C6:N7", "length_angstrom": 1.393}
{"bond": "N7-C8", "length_angstrom": 1.394}
{"bond": "C8=O9", "length_angstrom": 1.198}
{"bond": "C8-O10", "length_angstrom": 1.336}
{"bond": "O10-C11", "length_angstrom": 1.428}
{"bond": "C11-C12", "length_angstrom": 1.519}
{"bond": "C12-C13", "length_angstrom": 1.518}
{"bond": "C13-Cl14", "length_angstrom": 1.801}
{"bond": "C13-C15", "length_angstrom": 1.529}
{"bond": "C15-C16", "length_angstrom": 1.543}
{"bond": "C16-S17", "length_angstrom": 1.817}
{"bond": "S17-N18", "length_angstrom": 1.708}
{"bond": "N18-C19", "length_angstrom": 1.458}
{"bond": "N7:C20", "length_angstrom": 1.371}
{"bond": "C20:N21", "length_angstrom": 1.304}
{"bond": "N21:C5", "length_angstrom": 1.381}
{"bond": "C19-C11", "length_angstrom": 1.557}
{"bond": "C19-C15", "length_angstrom": 1.563}
{"bond": "C1-H22", "length_angstrom": 1.085}
{"bond": "C1-H23", "length_angstrom": 1.088}
{"bond": "C1-H24", "length_angstrom": 1.089}
{"bond": "N4-H25", "length_angstrom": 1.005}
{"bond": "C6-H26", "length_angstrom": 1.070}
{"bond": "C11-H27", "length_angstrom": 1.087}
{"bond": "C12-H28", "length_angstrom": 1.087}
{"bond": "C12-H29", "length_angstrom": 1.092}
{"bond": "C13-H30", "length_angstrom": 1.085}
{"bond": "C15-H31", "length_angstrom": 1.087}
{"bond": "C16-H32", "length_angstrom": 1.090}
{"bond": "C16-H33", "length_angstrom": 1.088}
{"bond": "N18-H34", "length_angstrom": 1.012}
{"bond": "C19-H35", "length_angstrom": 1.087}
{"bond": "C20-H36", "length_angstrom": 1.074}

{"angle": "C1-C2-O3", "value_degrees": 123.0}
{"angle": "C1-C2-N4", "value_degrees": 114.9}
{"angle": "O3-C2-N4", "value_degrees": 122.1}
{"angle": "C2-N4-C5", "value_degrees": 124.5}
{"angle": "N4-C5-C6", "value_degrees": 130.6}
{"angle": "N4-C5-N21", "value_degrees": 117.5}
{"angle": "C6-C5-N21", "value_degrees": 111.9}
{"angle": "C5-C6-N7", "value_degrees": 103.9}
{"angle": "C6-N7-C8", "value_degrees": 124.7}
{"angle": "C6-N7-C20", "value_degrees": 107.5}
{"angle": "C8-N7-C20", "value_degrees": 127.8}
{"angle": "N7-C8-O9", "value_degrees": 123.8}
{"angle": "N7-C8-O10", "value_degrees": 109.9}
{"angle": "O9-C8-O10", "value_degrees": 126.3}

### CC(=O)Nc1cn(C(=O)O[C@H]2C[C@H](Cl)[C@H]3CSN[C@@H]32)cn1

{"bond": "C1-C2", "length_angstrom": 1.507}
{"bond": "C2=O3", "length_angstrom": 1.217}
{"bond": "C2-N4", "length_angstrom": 1.366}
{"bond": "N4-C5", "length_angstrom": 1.387}
{"bond": "C5:C6", "length_angstrom": 1.361}
{"bond": "C6:N7", "length_angstrom": 1.396}
{"bond": "N7-C8", "length_angstrom": 1.392}
{"bond": "C8=O9", "length_angstrom": 1.200}
{"bond": "C8-O10", "length_angstrom": 1.336}
{"bond": "O10-C11", "length_angstrom": 1.434}
{"bond": "C11-C12", "length_angstrom": 1.542}
{"bond": "C12-C13", "length_angstrom": 1.552}
{"bond": "C13-Cl14", "length_angstrom": 1.784}
{"bond": "C13-C15", "length_angstrom": 1.516}
{"bond": "C15-C16", "length_angstrom": 1.512}
{"bond": "C16-S17", "length_angstrom": 1.857}
{"bond": "S17-N18", "length_angstrom": 1.738}
{"bond": "N18-C19", "length_angstrom": 1.447}
{"bond": "N7:C20", "length_angstrom": 1.370}
{"bond": "C20:N21", "length_angstrom": 1.302}
{"bond": "N21:C5", "length_angstrom": 1.381}
{"bond": "C19-C11", "length_angstrom": 1.512}
{"bond": "C19-C15", "length_angstrom": 1.529}
{"bond": "C1-H22", "length_angstrom": 1.085}
{"bond": "C1-H23", "length_angstrom": 1.088}
{"bond": "C1-H24", "length_angstrom": 1.089}
{"bond": "N4-H25", "length_angstrom": 1.005}
{"bond": "C6-H26", "length_angstrom": 1.069}
{"bond": "C11-H27", "length_angstrom": 1.089}
{"bond": "C12-H28", "length_angstrom": 1.088}
{"bond": "C12-H29", "length_angstrom": 1.086}
{"bond": "C13-H30", "length_angstrom": 1.087}
{"bond": "C15-H31", "length_angstrom": 1.095}
{"bond": "C16-H32", "length_angstrom": 1.089}
{"bond": "C16-H33", "length_angstrom": 1.086}
{"bond": "N18-H34", "length_angstrom": 1.016}
{"bond": "C19-H35", "length_angstrom": 1.096}
{"bond": "C20-H36", "length_angstrom": 1.075}

{"angle": "C1-C2-O3", "value_degrees": 123.1}
{"angle": "C1-C2-N4", "value_degrees": 115.0}
{"angle": "O3-C2-N4", "value_degrees": 122.0}
{"angle": "C2-N4-C5", "value_degrees": 124.3}
{"angle": "N4-C5-C6", "value_degrees": 130.5}
{"angle": "N4-C5-N21", "value_degrees": 117.6}
{"angle": "C6-C5-N21", "value_degrees": 111.9}
{"angle": "C5-C6-N7", "value_degrees": 103.8}
{"angle": "C6-N7-C8", "value_degrees": 128.8}
{"angle": "C6-N7-C20", "value_degrees": 107.4}
{"angle": "C8-N7-C20", "value_degrees": 123.8}
{"angle": "N7-C8-O9", "value_degrees": 123.4}
{"angle": "N7-C8-O10", "value_degrees": 110.1}
{"angle": "O9-C8-O10", "value_degrees": 126.5}

### CC(=O)Nc1cn(C(=O)O[C@H]2C[C@H](Cl)[C@@H]3CSN[C@H]32)cn1

{"bond": "C1-C2", "length_angstrom": 1.507}
{"bond": "C2=O3", "length_angstrom": 1.216}
{"bond": "C2-N4", "length_angstrom": 1.367}
{"bond": "N4-C5", "length_angstrom": 1.386}
{"bond": "C5:C6", "length_angstrom": 1.361}
{"bond": "C6:N7", "length_angstrom": 1.396}
{"bond": "N7-C8", "length_angstrom": 1.393}
{"bond": "C8=O9", "length_angstrom": 1.200}
{"bond": "C8-O10", "length_angstrom": 1.333}
{"bond": "O10-C11", "length_angstrom": 1.448}
{"bond": "C11-C12", "length_angstrom": 1.546}
{"bond": "C12-C13", "length_angstrom": 1.551}
{"bond": "C13-Cl14", "length_angstrom": 1.796}
{"bond": "C13-C15", "length_angstrom": 1.522}
{"bond": "C15-C16", "length_angstrom": 1.513}
{"bond": "C16-S17", "length_angstrom": 1.858}
{"bond": "S17-N18", "length_angstrom": 1.738}
{"bond": "N18-C19", "length_angstrom": 1.448}
{"bond": "N7:C20", "length_angstrom": 1.370}
{"bond": "C20:N21", "length_angstrom": 1.302}
{"bond": "N21:C5", "length_angstrom": 1.381}
{"bond": "C19-C11", "length_angstrom": 1.514}
{"bond": "C19-C15", "length_angstrom": 1.528}
{"bond": "C1-H22", "length_angstrom": 1.088}
{"bond": "C1-H23", "length_angstrom": 1.090}
{"bond": "C1-H24", "length_angstrom": 1.084}
{"bond": "N4-H25", "length_angstrom": 1.005}
{"bond": "C6-H26", "length_angstrom": 1.069}
{"bond": "C11-H27", "length_angstrom": 1.085}
{"bond": "C12-H28", "length_angstrom": 1.087}
{"bond": "C12-H29", "length_angstrom": 1.089}
{"bond": "C13-H30", "length_angstrom": 1.084}
{"bond": "C15-H31", "length_angstrom": 1.096}
{"bond": "C16-H32", "length_angstrom": 1.087}
{"bond": "C16-H33", "length_angstrom": 1.086}
{"bond": "N18-H34", "length_angstrom": 1.015}
{"bond": "C19-H35", "length_angstrom": 1.094}
{"bond": "C20-H36", "length_angstrom": 1.075}

{"angle": "C1-C2-O3", "value_degrees": 123.3}
{"angle": "C1-C2-N4", "value_degrees": 114.8}
{"angle": "O3-C2-N4", "value_degrees": 121.8}
{"angle": "C2-N4-C5", "value_degrees": 124.1}
{"angle": "N4-C5-C6", "value_degrees": 130.3}
{"angle": "N4-C5-N21", "value_degrees": 117.8}
{"angle": "C6-C5-N21", "value_degrees": 111.9}
{"angle": "C5-C6-N7", "value_degrees": 103.9}
{"angle": "C6-N7-C8", "value_degrees": 128.6}
{"angle": "C6-N7-C20", "value_degrees": 107.3}
{"angle": "C8-N7-C20", "value_degrees": 124.0}
{"angle": "N7-C8-O9", "value_degrees": 123.5}
{"angle": "N7-C8-O10", "value_degrees": 110.2}
{"angle": "O9-C8-O10", "value_degrees": 126.3}